Vibrations of N[C@@]1(C(F)(F)F)CCS[C@H](Cl)[C@@H]1O, C6H9ClF3NOS, calculated (gas phase, harmonic)

Harmonic vibrations (cm^-1): 66, 93, 106, 132, 208, 219, 244, 262, 278, 298, 306, 309, 333, 343, 378, 444, 463, 511, 580, 611, 644, 691, 699, 742, 763, 807, 868, 908, 959, 985, 1008, 1051, 1078, 1140, 1155, 1192, 1204, 1219, 1222, 1240, 1280, 1300, 1315, 1344, 1356, 1382, 1411, 1440, 1469, 1484, 1667, 2997, 3045, 3072, 3119, 3132, 3135, 3499, 3586, 3796
Zero-point energy: 422.2 kJ/mol
Entropy at 298.15 K (vibrations below 60 cm^-1 counted as 60): 464.3 J/(mol K)
Rotational constants (GHz): 1.059, 0.451, 0.387